## Computed deprotonation enthalpies of O=CC1CC(=O)OC1=O (gas phase, 298.15 K, from a machine-learned potential, ±2 kJ/mol)

{"ion_formed": "O=C[C-]1CC(=O)OC1=O", "atom": "C", "deprotonation_enthalpy_kj_per_mol": 1339}
{"ion_formed": "O=CC1[CH-]C(=O)OC1=O", "atom": "C", "deprotonation_enthalpy_kj_per_mol": 1436}